## Electron affinities of radicals, computed (isolated molecules, 298.15 K, machine-learned potential, ±0.03 eV)

radical	anion	electron affinity (eV)
CN(C)C[N]S(=O)(=O)c1cccc(F)c1	CN(C)C[N-]S(=O)(=O)c1cccc(F)c1	3.358